Geometry (calculated, isolated molecules, Å, at the energy minimum)

26
C10H11F2NO2
H -0.18 2.13 -1.10
H 1.33 -1.73 -1.53
C -0.24 1.54 2.71
C -0.20 1.96 -0.03
C 0.15 -2.01 0.21
O -1.00 -2.13 0.54
C 0.64 -1.14 -0.93
C 0.59 0.95 0.52
H -1.65 3.15 2.79
C -1.03 2.54 2.16
N -0.47 -0.70 -1.75
H 1.18 -0.03 2.33
H 2.29 -0.31 0.19
C 0.56 0.75 1.90
H -1.61 3.53 0.35
O 1.16 -2.62 0.84
H -1.30 -0.57 -1.20
H 1.79 0.63 -1.23
C -1.01 2.75 0.79
H -1.69 -1.24 -3.32
H 0.77 -3.14 1.56
C 1.43 0.07 -0.37
C -0.74 -1.51 -2.86
F -0.77 -2.85 -2.57
H -0.25 1.37 3.78
F 0.26 -1.38 -3.78
SMILES: O=C(O)[C@H](Cc1ccccc1)NC(F)F

23
C9H12N2
C 1.59 2.55 -0.10
H 3.64 0.32 0.30
C -0.80 1.37 -0.21
H 1.36 3.60 -0.22
H -3.24 -0.86 0.61
C 0.71 1.45 -0.08
C 1.53 0.35 0.11
N 2.86 2.18 0.05
H -1.59 -2.93 -0.68
H -1.02 -0.04 1.38
H -2.71 -0.71 -1.08
C -2.38 -0.88 -0.06
H -1.34 -2.48 1.03
H -1.10 1.49 -1.25
N 2.79 0.84 0.18
C -1.42 -2.10 0.01
H -0.27 -0.96 -1.40
H 1.81 -1.73 -0.37
C -1.16 -0.01 0.29
H -1.28 2.17 0.37
C -0.29 -1.11 -0.32
H 1.17 -1.43 1.25
C 1.14 -1.09 0.21
SMILES: c1n[nH]c2c1C[C@H]1CC[C@@H]1C2

21
C10H6F3NO
H 1.71 0.27 2.33
H 1.90 -0.62 0.04
O 0.86 -1.18 -2.46
C -1.08 -0.22 -1.60
H -1.77 1.93 3.75
C -1.92 1.26 1.72
C -1.26 1.47 2.91
F 2.44 -2.10 -3.58
H -1.50 -0.43 -2.57
H -2.95 1.56 1.61
H -2.84 0.66 -0.79
C 0.26 -0.58 -1.36
F 2.99 -0.57 -2.17
F 2.35 -2.50 -1.47
C 0.87 -0.35 -0.16
C -1.81 0.39 -0.61
N 0.03 1.11 3.13
C 2.15 -1.58 -2.41
C 0.12 0.28 0.87
C 0.68 0.54 2.14
C -1.23 0.65 0.65
SMILES: FC(F)(F)Oc1ccc2ccncc2c1

28
C12H14O2
C -0.71 -2.74 -0.46
O 0.33 -2.64 -1.42
C -2.16 -1.22 -1.74
H 1.73 1.28 2.73
C 0.62 -2.23 -0.08
H 1.26 -2.92 0.45
O 1.66 3.18 1.07
H 0.60 4.21 -0.39
C 1.40 1.90 0.71
H -3.07 -2.73 0.97
H -1.52 -1.33 -2.60
H 1.30 -1.11 2.26
C 1.23 -0.38 1.46
H 1.83 5.11 0.54
H -0.94 -3.77 -0.17
H -3.03 -0.57 -1.82
H 1.03 2.21 -1.39
C 1.60 4.16 0.06
H 2.33 3.97 -0.73
C 0.89 -0.80 0.17
H -3.61 -1.12 0.46
C -2.73 -1.74 0.64
H -2.15 -1.31 1.45
C 1.48 0.95 1.73
H 0.59 -0.17 -1.85
C 0.83 0.15 -0.85
C -1.89 -1.86 -0.60
C 1.08 1.50 -0.58
SMILES: C=C(C)[C@H]1O[C@H]1c1ccc(OC)cc1

17
C4H8BrClN2S
H 2.73 -1.84 -0.80
C -0.14 0.84 -1.02
H -2.39 1.28 1.65
C -1.36 1.30 1.30
N 0.96 -1.27 -0.11
C -0.76 -0.09 1.19
N 2.08 -1.09 -0.99
H 1.14 0.62 0.64
Cl -2.01 -1.28 0.71
H -0.38 -0.44 2.15
H 0.68 1.34 -1.52
C 0.36 0.00 0.17
S -1.31 2.03 -0.37
Br -0.89 -0.27 -2.47
H -0.75 1.90 1.97
H 1.78 -1.16 -1.96
H 0.27 -1.88 -0.54
SMILES: NN[C@H]1[C@@H](Br)SC[C@H]1Cl

17
C4H8BrClN2S
H -1.02 -0.01 -1.97
H 0.32 1.70 0.84
N -0.01 0.42 2.37
H 1.27 -0.19 -2.72
H -1.63 0.23 0.37
C -0.30 -1.46 0.16
Br -1.91 -2.44 -0.41
H 0.82 0.49 2.94
C 1.11 -0.12 -1.64
S 1.12 -1.78 -0.90
C -0.27 0.43 -1.32
C -0.58 0.04 0.12
H 1.88 0.49 -1.19
H -0.69 1.09 2.72
H -0.12 -1.80 1.17
Cl -0.35 2.20 -1.57
N 0.35 0.70 1.02
SMILES: NN[C@H]1[C@@H](Cl)CS[C@@H]1Br